Conformers (calculated, gas phase, atoms numbered as in the SMILES, hydrogens last, ±0.004 eV)

N#C/C=C\c1cccc(OC(F)(F)F)c1:

{"conformer": "1", "shape": "C3-C4-C5-C6 2°; C8-C9-O10-C11 -90°; C9-O10-C11-F12 -179°", "energy_above_the_lowest_ev": 0.000}
{"conformer": "2", "shape": "C3-C4-C5-C6 0°; C8-C9-O10-C11 3°; C9-O10-C11-F12 59°", "energy_above_the_lowest_ev": 0.016}
{"conformer": "3", "shape": "C3-C4-C5-C6 6°; C8-C9-O10-C11 -172°; C9-O10-C11-F12 57°", "energy_above_the_lowest_ev": 0.017}
{"conformer": "4", "shape": "C3-C4-C5-C6 178°; C8-C9-O10-C11 -1°; C9-O10-C11-F12 -60°", "energy_above_the_lowest_ev": 0.025}
{"conformer": "5", "shape": "C3-C4-C5-C6 179°; C8-C9-O10-C11 162°; C9-O10-C11-F12 70°", "energy_above_the_lowest_ev": 0.026}

O=S(=O)(N[C@@]12CCCO[C@H]1CC[C@@H]1[C@H]2N[C@@H]1S)[C@@H]1CC[C@@H]1O:

{"conformer": "1", "shape": "O1-S2-N4-C5 23°; S2-N4-C5-C6 57°; N15-C16-S17-H39 -46°; O1-S2-C18-C19 -81°; C20-C21-O22-H46 60°; hydrogen bond N4-H···O22 2.27 Å", "energy_above_the_lowest_ev": 0.000}
{"conformer": "2", "shape": "O1-S2-N4-C5 13°; S2-N4-C5-C6 68°; N15-C16-S17-H39 -43°; O1-S2-C18-C19 76°; C20-C21-O22-H46 -101°; hydrogen bond N15-H···O1 2.29 Å; hydrogen bond O22-H···O1 1.85 Å", "energy_above_the_lowest_ev": 0.110}
{"conformer": "3", "shape": "O1-S2-N4-C5 20°; S2-N4-C5-C6 59°; N15-C16-S17-H39 159°; O1-S2-C18-C19 -73°; C20-C21-O22-H46 -43°; hydrogen bond O22-H···O3 2.14 Å", "energy_above_the_lowest_ev": 0.170}
{"conformer": "4", "shape": "O1-S2-N4-C5 54°; S2-N4-C5-C6 48°; N15-C16-S17-H39 -48°; O1-S2-C18-C19 66°; C20-C21-O22-H46 -131°; hydrogen bond N15-H···O1 2.26 Å; hydrogen bond O22-H···O1 1.94 Å", "energy_above_the_lowest_ev": 0.181}
{"conformer": "5", "shape": "O1-S2-N4-C5 31°; S2-N4-C5-C6 -19°; N15-C16-S17-H39 -47°; O1-S2-C18-C19 -178°; C20-C21-O22-H46 -86°; hydrogen bond N4-H···N15 1.96 Å; hydrogen bond O22-H···O3 1.96 Å", "energy_above_the_lowest_ev": 0.192}

CC#CC[P@@H]C1CC1:

{"conformer": "1", "shape": "C3-C4-P5-C6 -50°; C4-P5-C6-C7 -164°", "energy_above_the_lowest_ev": 0.000}
{"conformer": "2", "shape": "C3-C4-P5-C6 72°; C4-P5-C6-C7 -164°", "energy_above_the_lowest_ev": 0.036}
{"conformer": "3", "shape": "C3-C4-P5-C6 -168°; C4-P5-C6-C7 -162°", "energy_above_the_lowest_ev": 0.040}
{"conformer": "4", "shape": "C3-C4-P5-C6 71°; C4-P5-C6-C7 66°", "energy_above_the_lowest_ev": 0.066}
{"conformer": "5", "shape": "C3-C4-P5-C6 -167°; C4-P5-C6-C7 64°", "energy_above_the_lowest_ev": 0.077}

CN[C@@]1(CO)CCCN1:

{"conformer": "1", "shape": "C1-N2-C3-C4 -70°; N2-C3-C4-O5 -53°; C3-C4-O5-H16 36°; hydrogen bond O5-H···N2 2.14 Å", "energy_above_the_lowest_ev": 0.000}
{"conformer": "2", "shape": "C1-N2-C3-C4 177°; N2-C3-C4-O5 -58°; C3-C4-O5-H16 42°; hydrogen bond O5-H···N2 2.20 Å", "energy_above_the_lowest_ev": 0.010}
{"conformer": "3", "shape": "C1-N2-C3-C4 -60°; N2-C3-C4-O5 -58°; C3-C4-O5-H16 -49°; hydrogen bond O5-H···N9 2.26 Å", "energy_above_the_lowest_ev": 0.017}
{"conformer": "4", "shape": "C1-N2-C3-C4 169°; N2-C3-C4-O5 -71°; C3-C4-O5-H16 -56°; hydrogen bond O5-H···N9 2.27 Å", "energy_above_the_lowest_ev": 0.024}
{"conformer": "5", "shape": "C1-N2-C3-C4 -176°; N2-C3-C4-O5 64°; C3-C4-O5-H16 -46°", "energy_above_the_lowest_ev": 0.083}

C#C[C@@H]1CC[C@@H](C(=C)C)C1=O:

{"conformer": "1", "shape": "C5-C6-C7-C8 -117°", "energy_above_the_lowest_ev": 0.000}
{"conformer": "2", "shape": "C5-C6-C7-C8 10°", "energy_above_the_lowest_ev": 0.013}
{"conformer": "3", "shape": "C5-C6-C7-C8 119°", "energy_above_the_lowest_ev": 0.039}
{"conformer": "4", "shape": "C5-C6-C7-C8 -125°", "energy_above_the_lowest_ev": 0.047}
{"conformer": "5", "shape": "C5-C6-C7-C8 103°", "energy_above_the_lowest_ev": 0.055}

COC(=O)C[SiH2]C(N)=O:

{"conformer": "1", "shape": "C1-O2-C3-O4 -1°; O2-C3-C5-Si6 -105°; C3-C5-Si6-C7 -67°; C5-Si6-C7-N8 15°; Si6-C7-N8-H17 11°; hydrogen bond N8-H···O4 2.00 Å", "energy_above_the_lowest_ev": 0.000}
{"conformer": "2", "shape": "C1-O2-C3-O4 0°; O2-C3-C5-Si6 87°; C3-C5-Si6-C7 -71°; C5-Si6-C7-N8 11°; Si6-C7-N8-H17 9°", "energy_above_the_lowest_ev": 0.099}
{"conformer": "3", "shape": "C1-O2-C3-O4 1°; O2-C3-C5-Si6 159°; C3-C5-Si6-C7 -54°; C5-Si6-C7-N8 135°; Si6-C7-N8-H17 -173°", "energy_above_the_lowest_ev": 0.132}